## Enthalpies of isomers, computed (gas phase, 298.15 K, ±0.013 eV)

### C18H33NO2S

| isomer | relative enthalpy (eV) |
| --- | --- |
| O[C@@H](CN[C@@H]1CCCC[C@H]2SCC[C@@H]12)COC1CCCCC1 | 0.280 |
| O[C@@H](CN[C@@H]1CCCC[C@@H]2SCC[C@@H]21)COC1CCCCC1 | 0.118 |
| O[C@@H](CN[C@H]1CCCC[C@@H]2SCC[C@@H]12)COC1CCCCC1 | 0.099 |
| O[C@@H](CN[C@@H]1CCCC[C@@H]2SCC[C@H]21)COC1CCCCC1 | 0.000 |

### C7H11NO7S

| isomer | relative enthalpy (eV) |
| --- | --- |
| CO[C@@]1(O[C@@H]2COCO2)CO[C@@H]([N+](=O)[O-])S1 | 0.080 |
| CO[C@@]1(O[C@H]2COCO2)CO[C@@H]([N+](=O)[O-])S1 | 0.032 |
| CO[C@@]1(O[C@H]2COCO2)CO[C@H]([N+](=O)[O-])S1 | 0.018 |
| CO[C@@]1(O[C@@H]2COCO2)CO[C@H]([N+](=O)[O-])S1 | 0.000 |